# Electron affinities of radicals, computed (gas phase, 298.15 K, ±0.5 kcal/mol)

radical: anion; electron affinity (kcal/mol)
CSC1=CC=C(F)[N]1: CSc1ccc(F)[n-]1; 48.6